# Conformers (computed, isolated molecules, atoms numbered as in the SMILES, hydrogens last, from a machine-learned potential, ±0.1 kcal/mol)

## C#Cc1cncc(/C=C/[C@@H]2CC[C@H](CCO)C2)n1

{"conformer": "1", "shape": "C6-C7-C8-C9 178°; C8-C9-C10-C11 -124°; C12-C13-C14-C15 178°; C13-C14-C15-O16 -180°; C14-C15-O16-H34 60°", "energy_above_the_lowest_kcal_per_mol": 0.00}
{"conformer": "2", "shape": "C6-C7-C8-C9 176°; C8-C9-C10-C11 -9°; C12-C13-C14-C15 179°; C13-C14-C15-O16 -59°; C14-C15-O16-H34 -65°", "energy_above_the_lowest_kcal_per_mol": 0.58}
{"conformer": "3", "shape": "C6-C7-C8-C9 -179°; C8-C9-C10-C11 123°; C12-C13-C14-C15 61°; C13-C14-C15-O16 63°; C14-C15-O16-H34 -66°", "energy_above_the_lowest_kcal_per_mol": 0.63}
{"conformer": "4", "shape": "C6-C7-C8-C9 -180°; C8-C9-C10-C11 122°; C12-C13-C14-C15 177°; C13-C14-C15-O16 -177°; C14-C15-O16-H34 -179°", "energy_above_the_lowest_kcal_per_mol": 0.68}
{"conformer": "5", "shape": "C6-C7-C8-C9 -179°; C8-C9-C10-C11 123°; C12-C13-C14-C15 63°; C13-C14-C15-O16 177°; C14-C15-O16-H34 61°", "energy_above_the_lowest_kcal_per_mol": 0.71}

## C#Cc1cncc(/C=C\[C@@H]2CC[C@@H](CCO)C2)n1

{"conformer": "1", "shape": "C6-C7-C8-C9 166°; C8-C9-C10-C11 -132°; C12-C13-C14-C15 73°; C13-C14-C15-O16 -70°; C14-C15-O16-H34 170°", "energy_above_the_lowest_kcal_per_mol": 0.00}
{"conformer": "2", "shape": "C6-C7-C8-C9 -172°; C8-C9-C10-C11 62°; C12-C13-C14-C15 -175°; C13-C14-C15-O16 65°; C14-C15-O16-H34 -61°", "energy_above_the_lowest_kcal_per_mol": 1.36}
{"conformer": "3", "shape": "C6-C7-C8-C9 167°; C8-C9-C10-C11 -148°; C12-C13-C14-C15 62°; C13-C14-C15-O16 -80°; C14-C15-O16-H34 -59°", "energy_above_the_lowest_kcal_per_mol": 2.47}
{"conformer": "4", "shape": "C6-C7-C8-C9 -40°; C8-C9-C10-C11 -130°; C12-C13-C14-C15 -62°; C13-C14-C15-O16 -178°; C14-C15-O16-H34 -178°", "energy_above_the_lowest_kcal_per_mol": 2.76}
{"conformer": "5", "shape": "C6-C7-C8-C9 168°; C8-C9-C10-C11 -155°; C12-C13-C14-C15 -64°; C13-C14-C15-O16 -177°; C14-C15-O16-H34 -179°", "energy_above_the_lowest_kcal_per_mol": 2.82}

## C#Cc1cncc2cc(C(C)=O)cc(/C=N/O)c12

{"conformer": "1", "shape": "C8-C9-C10-C11 -179°; C13-C14-C15-N16 38°; C15-N16-O17-H28 -177°", "energy_above_the_lowest_kcal_per_mol": 0.00}
{"conformer": "2", "shape": "C8-C9-C10-C11 2°; C13-C14-C15-N16 41°; C15-N16-O17-H28 -178°", "energy_above_the_lowest_kcal_per_mol": 0.11}

## C#Cc1cnccc1OCc1ccccc1C(=O)OCP(C)C

{"conformer": "1", "shape": "C7-C8-O9-C10 0°; C8-O9-C10-C11 77°; O9-C10-C11-C12 16°; C15-C16-C17-O18 162°; C16-C17-O19-C20 -176°", "energy_above_the_lowest_kcal_per_mol": 0.00}
{"conformer": "2", "shape": "C7-C8-O9-C10 0°; C8-O9-C10-C11 -179°; O9-C10-C11-C12 3°; C15-C16-C17-O18 176°; C16-C17-O19-C20 -179°", "energy_above_the_lowest_kcal_per_mol": 1.19}
{"conformer": "3", "shape": "C7-C8-O9-C10 0°; C8-O9-C10-C11 -180°; O9-C10-C11-C12 4°; C15-C16-C17-O18 173°; C16-C17-O19-C20 -176°", "energy_above_the_lowest_kcal_per_mol": 1.28}
{"conformer": "4", "shape": "C7-C8-O9-C10 -17°; C8-O9-C10-C11 -172°; O9-C10-C11-C12 -127°; C15-C16-C17-O18 35°; C16-C17-O19-C20 -180°", "energy_above_the_lowest_kcal_per_mol": 1.41}
{"conformer": "5", "shape": "C7-C8-O9-C10 2°; C8-O9-C10-C11 -79°; O9-C10-C11-C12 -10°; C15-C16-C17-O18 -171°; C16-C17-O19-C20 -179°", "energy_above_the_lowest_kcal_per_mol": 1.91}

## C#Cc1cncn1C(=O)Oc1ccccc1

{"conformer": "1", "shape": "C6-N7-C8-O9 1°; N7-C8-O10-C11 -179°; C8-O10-C11-C12 -119°", "energy_above_the_lowest_kcal_per_mol": 0.00}
{"conformer": "2", "shape": "C6-N7-C8-O9 180°; N7-C8-O10-C11 -179°; C8-O10-C11-C12 62°", "energy_above_the_lowest_kcal_per_mol": 0.29}
{"conformer": "3", "shape": "C6-N7-C8-O9 -180°; N7-C8-O10-C11 -180°; C8-O10-C11-C12 -91°", "energy_above_the_lowest_kcal_per_mol": 0.40}

## C#Cc1cncnc1CO[C@@H](C)C=C

{"conformer": "1", "shape": "N7-C8-C9-O10 105°; C8-C9-O10-C11 -73°; C9-O10-C11-C12 167°; O10-C11-C13-C14 114°", "energy_above_the_lowest_kcal_per_mol": 0.00}
{"conformer": "2", "shape": "N7-C8-C9-O10 105°; C8-C9-O10-C11 176°; C9-O10-C11-C12 168°; O10-C11-C13-C14 122°", "energy_above_the_lowest_kcal_per_mol": 0.42}
{"conformer": "3", "shape": "N7-C8-C9-O10 -113°; C8-C9-O10-C11 65°; C9-O10-C11-C12 150°; O10-C11-C13-C14 130°", "energy_above_the_lowest_kcal_per_mol": 0.66}
{"conformer": "4", "shape": "N7-C8-C9-O10 104°; C8-C9-O10-C11 -79°; C9-O10-C11-C12 158°; O10-C11-C13-C14 -11°", "energy_above_the_lowest_kcal_per_mol": 0.96}
{"conformer": "5", "shape": "N7-C8-C9-O10 -111°; C8-C9-O10-C11 75°; C9-O10-C11-C12 91°; O10-C11-C13-C14 7°", "energy_above_the_lowest_kcal_per_mol": 1.26}